Geometry and vibrations of C=CCC(=O)C(=O)CCCO, C8H12O3 (computed, isolated molecules, Å, at the energy minimum):

Vibrational wavenumbers, cm⁻¹: 20, 37, 60, 82, 90, 131, 166, 216, 262, 286, 302, 357, 393, 410, 482, 542, 565, 592, 720, 811, 858, 887, 906, 936, 940, 946, 994, 1017, 1040, 1101, 1108, 1136, 1184, 1203, 1231, 1257, 1288, 1313, 1325, 1360, 1386, 1389, 1439, 1458, 1470, 1482, 1486, 1526, 1700, 1761, 1769, 3016, 3031, 3049, 3066, 3070, 3094, 3103, 3130, 3145, 3171, 3239, 3850
Zero-point energy: 5.169 eV
Entropy at 298.15 K (vibrations below 60 cm^-1 counted as 60): 467.5 J/(mol K)
Rotational constants (GHz): 2.013, 0.633, 0.578

23
C=CCC(=O)C(=O)CCCO C8H12O3
C 0.5440 -0.9747 -0.7405
H 1.0333 0.5180 -2.1892
O 0.3741 -2.1438 -0.4762
H -0.6150 -0.6735 1.7589
H 0.4752 1.5263 2.7157
H 1.8749 -0.8207 4.0988
H -2.2214 1.1309 -0.1039
H -1.1567 1.7365 -2.0336
H -1.4382 -1.2525 -2.5410
H -0.8920 -0.0720 -3.7269
H 1.0561 -1.1615 -2.7692
O -1.8185 0.4058 -0.5844
C 0.8133 0.5068 2.8542
C -0.9157 -0.3025 -2.6615
H 1.7367 0.9210 4.6997
C 0.8087 0.0217 0.3983
C 0.4603 -0.4676 1.7799
C 1.5110 0.1862 3.9413
C 0.5220 -0.4423 -2.1498
O 1.2774 1.1104 0.1558
C -1.6898 0.7850 -1.9536
H 0.9369 -1.4361 1.9351
H -2.6767 0.8985 -2.4077